Computed conformers of C/N=C(\Cc1ccc(N)cc1)Oc1ccccc1 (isolated molecules, atoms numbered as in the SMILES, hydrogens last, ±0.4 kJ/mol):

{"conformer": "1", "shape": "N2-C3-C4-C5 87°; C3-C4-C5-C6 72°; C7-C8-N9-H26 -28°; N2-C3-O12-C13 -9°; C3-O12-C13-C14 110°", "energy_above_the_lowest_kj_per_mol": 0.0}
{"conformer": "2", "shape": "N2-C3-C4-C5 86°; C3-C4-C5-C6 71°; C7-C8-N9-H26 156°; N2-C3-O12-C13 -10°; C3-O12-C13-C14 -77°", "energy_above_the_lowest_kj_per_mol": 0.2}
{"conformer": "3", "shape": "N2-C3-C4-C5 90°; C3-C4-C5-C6 66°; C7-C8-N9-H26 -28°; N2-C3-O12-C13 -10°; C3-O12-C13-C14 -69°", "energy_above_the_lowest_kj_per_mol": 0.5}
{"conformer": "4", "shape": "N2-C3-C4-C5 69°; C3-C4-C5-C6 40°; C7-C8-N9-H26 -27°; N2-C3-O12-C13 1°; C3-O12-C13-C14 76°", "energy_above_the_lowest_kj_per_mol": 2.2}